Reaction thermochemistry (computed, gas phase, 298.15 K, ±1.8 to 4 kJ/mol)

reaction: reaction enthalpy (kJ/mol); Gibbs energy of reaction (kJ/mol)
C#Cc1cc(C(N)=O)c(C(C)(C)C)o1 + O[N+](=O)[O-] -> C#Cc1oc(C(C)(C)C)c(C(N)=O)c1[N+](=O)[O-] + O: -95.4; -88.5
C#Cc1cc(C(N)=O)c(C(C)(C)C)o1 + ClCl -> C#Cc1cc(C(N)=O)c(C(C)(C)CCl)o1 + Cl: -123.1; -119.7
C#Cc1cc(C(N)=O)c(C(C)(C)C)o1 + [H][H] -> C=Cc1cc(C(N)=O)c(C(C)(C)C)o1: -186.1; -148.3
C#Cc1cc(C(N)=O)c(C(C)(C)C)o1 + ClCl -> C#Cc1oc(C(C)(C)C)c(C(N)=O)c1Cl + Cl: -108.5; -106.3
C=NCC(C)C + C -> C=NC + CC(C)C: 17.1; 12.5
C=NCC(C)C + ClCl -> C=NCC(C)(C)Cl + Cl: -139.8; -135.6
C=NCC(C)C + C -> C=NCC + CCC: 18.4; 11.4
C=NCC(C)C + [H][H] -> CNCC(C)C: -96.2; -60.6
CCC1CCC(F)C(Cc2ccccc2)C1 + ClCl -> CCC1CCC(F)C(Cl)(Cc2ccccc2)C1 + Cl: -133.6; -127.8
CCC1CCC(F)C(Cc2ccccc2)C1 + ClCl -> CCC1CCC(F)C(Cc2ccccc2Cl)C1 + Cl: -124.5; -120.4
CCC1CCC(F)C(Cc2ccccc2)C1 + ClCl -> CCC1CC(Cl)C(F)C(Cc2ccccc2)C1 + Cl: -127.4; -123.6
CCC1CCC(F)C(Cc2ccccc2)C1 + O[N+](=O)[O-] -> CCC1CCC(F)C(Cc2cccc([N+](=O)[O-])c2)C1 + O: -129.9; -121.1